## Bonds broken and formed (computed, gas phase, 298.15 K, bond dissociation enthalpies in kcal/mol, ±0.5 kcal/mol)

C=CCC(C#N)CCC(=O)O + OO → C=CO + N#CC(CO)CCC(=O)O
Broken: C-C in C=CCC(C#N)CCC(=O)O 101.9, O-O in OO 50.1
Formed: C-O in C=CO 109.7, C-O in N#CC(CO)CCC(=O)O 97.2
ΔH = 152.0 - 206.9 = -54.9 kcal/mol

C=CCCC(C#N)C#N + S → C=CCCS + N#CCC#N
Broken: C-C in C=CCCC(C#N)C#N 79.5, S-H in S 90.9
Formed: C-S in C=CCCS 75.4, C-H in N#CCC#N 88.5
ΔH = 170.4 - 163.9 = 6.5 kcal/mol